# Reaction energies, calculated (gas phase, 298.15 K, ±4 kJ/mol)

{"reaction": "N#Cc1nnnn1C(=O)c1c(Cl)c(O)nc2nc(F)ccc12 + Cl ⇌ N#Cc1nnnn1C(=O)c1cc(O)nc2nc(F)ccc12 + ClCl", "type": "reverse of the chlorination of the aromatic ring", "reaction_enthalpy_kj_per_mol": 104}
{"reaction": "CN=C(c1cc(O)nc2nc(F)ccc12)n1nnnc1C#N + O ⇌ N#Cc1nnnn1C(=O)c1cc(O)nc2nc(F)ccc12 + CN", "type": "reverse of the imine formation with methylamine", "reaction_enthalpy_kj_per_mol": 12}
{"reaction": "FC(F)c1nscc1Cl + Br ⇌ FC(F)c1nscc1Br + Cl", "type": "reverse of the exchange of bromine for chlorine", "reaction_enthalpy_kj_per_mol": -7}
{"reaction": "FC(F)c1nsc(Cl)c1Br + Cl ⇌ FC(F)c1nscc1Br + ClCl", "type": "reverse of the chlorination of the aromatic ring", "reaction_enthalpy_kj_per_mol": 103}
{"reaction": "CC(OC(F)(F)F)C1CCCC1CNc1cccc([N+](=O)[O-])c1 + O ⇌ CC(OC(F)(F)F)C1CCCC1CNc1ccccc1 + O[N+](=O)[O-]", "type": "reverse of the nitration of the aromatic ring with nitric acid", "reaction_enthalpy_kj_per_mol": 132}
{"reaction": "FC(F)(F)OC(CCl)C1CCCC1CNc1ccccc1 + Cl ⇌ CC(OC(F)(F)F)C1CCCC1CNc1ccccc1 + ClCl", "type": "reverse of the chlorination of a saturated carbon", "reaction_enthalpy_kj_per_mol": 106}
{"reaction": "CC(C)CN + COCC(F)C(=O)O ⇌ COCC(F)C(=O)NCC(C)C + O", "type": "reverse of the hydrolysis of the C(=O)-N bond", "reaction_enthalpy_kj_per_mol": -49}
{"reaction": "CC + CCCNC(=O)C(F)COC ⇌ COCC(F)C(=O)NCC(C)C + C", "type": "reverse of the exchange of groups with methane", "reaction_enthalpy_kj_per_mol": -20}